Calculated positions (Å) and forces (kcal/mol/Å, ±0.2), distorted molecules. Atoms in the order of the SMILES, hydrogens last

**O=C(O)[C@@H]1C(=O)OC[C@@H]1c1cccs1**

Energy above the relaxed shape: 91.6 kcal/mol

atom x y z Fx Fy Fz
O1 2.125 -1.698 -0.412 143.8 53.1 19.0
C2 0.997 -1.809 -0.414 -162.3 -87.2 -13.3
O3 0.453 -2.615 -1.348 -85.4 -38.6 -5.6
C4 -0.014 -1.479 0.693 133.5 32.0 48.4
C5 -1.378 -1.656 0.586 -127.4 1.8 -47.4
O6 -1.980 -2.432 -0.151 11.9 18.9 36.2
O7 -2.037 -0.656 1.322 -47.5 -83.0 -72.1
C8 -1.144 0.195 1.843 16.1 -9.0 140.2
C9 0.131 0.036 1.118 -55.4 -5.7 -52.5
C10 0.191 1.054 -0.003 97.3 -12.5 9.4
C11 1.442 1.712 -0.390 -217.7 -4.2 -109.0
C12 1.153 2.427 -1.610 -38.3 19.4 5.9
C13 -0.317 2.352 -2.080 157.8 -54.5 127.9
S14 -1.072 1.208 -1.047 -27.1 28.2 -40.2
H15 -0.570 -2.995 -1.127 81.4 49.2 -9.4
H16 0.308 -2.176 1.558 -5.0 27.1 -21.5
H17 -1.046 -0.248 3.007 6.9 37.2 -55.5
H18 -1.586 1.177 1.919 3.6 6.8 -4.0
H19 0.889 0.168 1.756 71.8 12.2 47.3
H20 2.199 1.663 0.194 120.0 -3.8 75.4
H21 1.939 3.143 -2.016 -33.7 -24.6 2.6
H22 -0.480 2.825 -2.932 -44.4 37.0 -81.9

Bond to hydrogen, length, relaxed length, force on H away from its neighbour:
O3–H15 1.113 0.978 -93.4
C4–H16 1.157 1.095 -33.8
C8–H17 1.249 1.090 -64.4
C8–H18 1.080 1.084 4.4
C9–H19 1.000 1.087 86.3
C11–H20 0.957 1.080 141.1
C12–H21 1.138 1.079 -39.7
C13–H22 0.988 1.075 95.7

**CC(=O)OCCCN=[N+]=[N-]**

Energy above the relaxed shape: 12.4 kcal/mol

atom x y z Fx Fy Fz
C1 -0.588 -1.542 2.632 -77.4 -18.9 -1.1
C2 -0.028 -1.641 1.245 -6.7 -0.3 -1.7
O3 0.905 -2.328 0.915 0.8 -0.3 1.3
O4 -0.709 -0.849 0.395 1.0 0.0 -0.1
C5 -0.254 -0.868 -0.971 -0.2 0.6 0.2
C6 0.937 0.046 -1.166 -0.6 0.5 -0.2
C7 0.628 1.492 -0.835 0.6 -0.5 0.3
N8 -0.393 1.974 -1.789 -0.2 -0.2 -0.2
N9 -0.782 3.121 -1.570 -0.3 1.0 0.0
N10 -1.209 4.168 -1.461 0.2 -0.7 0.1
H11 -1.859 -1.840 2.619 90.6 21.1 0.8
H12 -0.493 -0.520 2.989 -4.6 -0.1 0.3
H13 -0.049 -2.216 3.287 -3.8 -1.8 0.4
H14 -1.107 -0.521 -1.549 0.2 -0.1 0.1
H15 -0.005 -1.889 -1.249 0.1 -0.3 0.0
H16 1.253 -0.021 -2.208 0.2 -0.2 -0.1
H17 1.764 -0.299 -0.547 0.2 0.0 0.3
H18 0.250 1.579 0.186 -0.1 0.0 0.0
H19 1.529 2.102 -0.924 0.0 -0.1 -0.1

Bond to hydrogen, length, relaxed length, force on H away from its neighbour:
C1–H11 1.306 1.088 -93.0
C1–H12 1.087 1.087 -0.4
C1–H13 1.083 1.083 -0.5
C5–H14 1.087 1.087 -0.2
C5–H15 1.087 1.087 0.3
C6–H16 1.091 1.091 0.2
C6–H17 1.089 1.089 0.3
C7–H18 1.092 1.092 0.0
C7–H19 1.092 1.092 0.0

**C=C[C@@H](C=O)[Si](C)(C)C**

Energy above the relaxed shape: 8.3 kcal/mol

atom x y z Fx Fy Fz
C1 -0.423 2.554 -1.401 32.3 -51.2 -6.5
C2 0.185 1.345 -1.527 -47.1 2.4 15.3
C3 -0.447 0.025 -1.101 -30.2 15.1 -10.8
C4 -0.113 -1.139 -1.970 54.4 19.5 -12.7
O5 0.970 -1.200 -2.561 -32.4 -6.2 12.0
Si6 0.059 -0.369 0.690 -25.4 -11.0 -3.5
C7 1.885 -0.315 0.795 11.4 -10.3 -0.9
C8 -0.762 0.886 1.795 -12.2 -30.5 -22.5
C9 -0.596 -2.088 1.083 -16.8 -16.6 -34.4
H10 -1.407 2.647 -1.024 -16.9 3.9 7.7
H11 0.137 3.398 -1.694 4.8 22.6 -5.8
H12 1.145 1.229 -1.946 24.7 4.0 -8.7
H13 -1.569 0.117 -1.099 19.5 -0.1 4.8
H14 -0.813 -1.968 -2.022 -8.3 -6.6 -0.1
H15 2.323 -0.988 0.045 -2.2 6.0 2.0
H16 2.236 0.700 0.607 4.2 -2.0 3.7
H17 2.218 -0.686 1.772 1.0 7.5 -2.6
H18 -0.499 0.674 2.791 12.0 1.2 31.9
H19 -1.842 0.834 1.751 -6.9 -2.2 -4.3
H20 -0.468 1.842 1.480 11.3 34.1 -2.4
H21 -0.102 -2.891 0.448 -13.4 21.7 15.5
H22 -1.727 -2.195 0.958 34.1 5.4 2.8
H23 -0.357 -2.312 2.099 2.1 -6.7 19.5

Bond to hydrogen, length, relaxed length, force on H away from its neighbour:
C1–H10 1.058 1.084 18.8
C1–H11 1.054 1.079 22.3
C2–H12 1.054 1.084 25.5
C3–H13 1.126 1.094 -19.4
C4–H14 1.086 1.104 10.4
C7–H15 1.099 1.091 -5.9
C7–H16 1.090 1.091 -1.1
C7–H17 1.097 1.090 -4.5
C8–H18 1.052 1.092 33.0
C8–H19 1.082 1.091 7.2
C8–H20 1.049 1.090 35.0
C9–H21 1.137 1.092 -29.8
C9–H22 1.143 1.090 -34.6
C9–H23 1.067 1.093 20.4

**OBC[SiH3]**

Energy above the relaxed shape: 5.7 kcal/mol

atom x y z Fx Fy Fz
O1 2.229 0.011 0.055 -3.2 3.2 1.7
B2 1.069 -0.676 0.220 12.1 -21.9 -12.0
C3 -0.196 -0.021 0.738 22.0 85.5 38.3
Si4 -1.366 0.540 -0.569 -8.5 -4.2 -10.5
H5 2.923 -0.523 -0.333 -1.1 -0.1 0.6
H6 1.019 -1.827 -0.114 4.5 -1.8 -0.3
H7 -0.731 -0.574 1.471 -11.6 -18.8 9.9
H8 0.117 0.982 1.317 -14.1 -43.4 -27.9
H9 -0.718 1.431 -1.553 1.1 0.0 1.5
H10 -1.835 -0.669 -1.277 -2.4 1.5 -2.6
H11 -2.540 1.235 -0.006 1.1 0.0 1.3

Bond to hydrogen, length, relaxed length, force on H away from its neighbour:
O1–H5 0.958 0.958 -1.0
B2–H6 1.200 1.200 1.6
C3–H7 1.063 1.092 22.5
C3–H8 1.200 1.092 -53.4
Si4–H9 1.477 1.477 -0.5
Si4–H10 1.477 1.477 0.8
Si4–H11 1.476 1.476 -0.4

**Nc1ccc(C2C=CNC=C2)cc1**

Energy above the relaxed shape: 44.6 kcal/mol

atom x y z Fx Fy Fz
N1 3.017 -0.961 3.046 -74.6 28.7 -49.9
C2 2.102 -0.762 1.812 62.9 8.2 90.8
C3 0.761 -0.581 1.985 -39.2 -24.6 39.1
C4 -0.048 -0.234 0.898 -69.8 -4.0 91.9
C5 0.491 0.072 -0.251 71.3 7.8 -124.4
C6 -0.440 0.390 -1.509 61.9 67.4 21.9
C7 -1.371 -0.652 -1.831 -91.8 8.7 19.7
C8 -2.739 -0.489 -1.556 122.2 -58.0 -41.0
N9 -3.199 0.624 -1.022 -124.8 50.5 14.3
C10 -2.464 1.800 -0.929 28.2 -33.9 -19.2
C11 -1.160 1.736 -1.206 33.1 15.6 4.6
C12 1.966 -0.047 -0.427 -49.1 0.7 -16.5
C13 2.765 -0.457 0.653 -110.9 22.1 -53.3
H14 3.813 -1.423 2.729 37.1 -21.2 -12.0
H15 2.519 -1.588 3.635 -5.7 -12.5 17.7
H16 0.237 -0.827 2.977 26.4 11.3 -34.6
H17 -1.174 -0.123 1.097 40.7 -6.4 -12.7
H18 0.265 0.565 -2.377 -12.0 -3.2 19.5
H19 -0.985 -1.551 -2.203 3.3 -28.3 -11.8
H20 -3.358 -1.318 -1.802 -20.3 -2.3 2.7
H21 -4.247 0.752 -1.213 53.0 -1.1 16.3
H22 -2.987 2.679 -0.690 -12.9 18.7 8.1
H23 -0.532 2.669 -1.068 -18.1 -30.7 -7.7
H24 2.346 0.118 -1.488 -5.7 -2.7 39.5
H25 3.735 -0.535 0.472 94.8 -10.5 -3.0

Bond to hydrogen, length, relaxed length, force on H away from its neighbour:
N1–H14 0.973 1.006 44.3
N1–H15 0.994 1.006 21.2
C3–H16 1.149 1.082 -44.3
C4–H17 1.149 1.082 -42.7
C6–H18 1.132 1.095 -22.9
C7–H19 1.047 1.081 29.7
C8–H20 1.063 1.080 13.0
N9–H21 1.073 1.001 -54.8
C10–H22 1.050 1.079 23.9
C11–H23 1.133 1.080 -36.2
C12–H24 1.139 1.083 -39.1
C13–H25 0.990 1.083 94.3

**CC#CNC(=O)NCC**

Energy above the relaxed shape: 20.6 kcal/mol

atom x y z Fx Fy Fz
C1 -3.737 0.518 -0.827 -95.8 56.0 9.0
C2 -2.572 -0.132 -0.944 281.5 -162.3 -28.7
C3 -1.433 -0.804 -1.068 -165.4 95.8 16.9
N4 -0.257 -1.455 -1.162 -6.0 3.2 0.1
C5 0.849 -1.237 -0.342 3.1 1.2 3.5
O6 1.867 -1.885 -0.496 -0.8 -0.1 -0.7
N7 0.672 -0.290 0.609 1.2 -0.5 -0.4
C8 1.791 0.129 1.433 0.2 -0.5 -0.5
C9 2.702 1.124 0.734 -0.3 0.1 0.0
H10 -3.743 1.435 -1.414 -5.7 4.0 0.0
H11 -3.927 0.775 0.214 -5.1 2.6 1.6
H12 -4.557 -0.111 -1.167 -5.8 1.1 0.1
H13 -0.130 -2.176 -1.849 0.2 -0.8 -0.9
H14 -0.159 0.272 0.568 -1.1 0.1 -0.4
H15 2.349 -0.766 1.696 -0.1 -0.1 0.1
H16 1.382 0.551 2.349 -0.1 0.1 0.1
H17 3.539 1.389 1.378 0.1 0.1 0.1
H18 2.163 2.036 0.480 0.0 -0.3 -0.1
H19 3.097 0.685 -0.180 0.1 0.1 0.1

Bond to hydrogen, length, relaxed length, force on H away from its neighbour:
C1–H10 1.089 1.089 3.4
C1–H11 1.089 1.089 3.0
C1–H12 1.088 1.088 3.7
N4–H13 1.004 1.004 1.2
N7–H14 1.004 1.004 1.0
C8–H15 1.087 1.087 0.1
C8–H16 1.088 1.088 0.2
C9–H17 1.089 1.089 0.2
C9–H18 1.089 1.089 -0.2
C9–H19 1.088 1.088 -0.1

**C=C[C@@H](Cc1ccccc1)O/C=C\C=O**

Energy above the relaxed shape: 213.9 kcal/mol

atom x y z Fx Fy Fz
C1 -2.478 -2.985 -0.026 -79.3 -24.9 -3.3
C2 -1.583 -2.512 -0.808 100.4 17.1 -54.3
C3 -0.411 -1.492 -0.546 -156.5 10.8 -33.9
C4 -0.694 -0.352 -1.539 305.4 -94.4 -78.1
C5 0.544 0.845 -1.423 -329.9 -103.6 44.4
C6 1.647 0.428 -1.735 274.7 37.9 -49.1
C7 2.609 1.430 -1.436 156.2 32.9 -15.1
C8 2.497 2.689 -0.707 -200.6 -281.3 -121.1
C9 1.240 2.677 -0.280 -115.4 110.6 93.7
C10 0.190 1.786 -0.569 -22.7 91.2 45.7
O11 -0.688 -1.111 0.741 -270.4 -71.4 -141.2
C12 0.081 -0.695 1.474 352.5 87.2 200.8
C13 0.129 -0.116 2.699 -112.6 17.9 38.9
C14 -1.285 0.375 3.344 105.7 -96.5 -182.4
O15 -1.341 1.013 4.268 -15.2 102.9 175.7
H16 -3.267 -3.621 -0.466 17.6 1.3 7.4
H17 -2.786 -2.518 0.840 0.3 13.3 50.8
H18 -1.515 -2.942 -1.783 2.9 -4.9 -16.0
H19 0.491 -1.936 -0.515 78.3 -30.9 -16.3
H20 -0.480 -0.788 -2.653 -17.6 17.3 59.0
H21 -1.487 0.087 -1.550 -219.0 101.7 12.6
H22 2.047 -0.286 -2.378 -7.0 -37.5 -16.5
H23 3.776 1.344 -1.782 -67.1 -13.3 10.8
H24 3.136 3.255 -0.460 203.0 173.7 66.1
H25 0.898 3.590 0.379 15.3 -39.6 -22.6
H26 -0.902 1.961 -0.159 59.8 -9.9 -22.0
H27 1.184 -0.973 1.114 -29.6 17.7 15.1
H28 0.901 0.126 3.430 11.3 -9.8 -26.5
H29 -2.086 0.277 2.664 -40.5 -15.5 -22.8

Bond to hydrogen, length, relaxed length, force on H away from its neighbour:
C1–H16 1.105 1.080 -16.3
C1–H17 1.031 1.079 48.6
C2–H18 1.068 1.084 16.8
C3–H19 1.006 1.096 83.4
C4–H20 1.215 1.092 -63.4
C4–H21 0.906 1.090 240.7
C6–H22 1.041 1.084 33.2
C7–H23 1.220 1.081 -66.3
C8–H24 0.889 1.081 275.0
C9–H25 1.177 1.081 -47.8
C10–H26 1.179 1.082 -64.5
C12–H27 1.193 1.085 -36.0
C13–H28 1.090 1.079 -11.9
C14–H29 1.055 1.101 46.9

**CC/C=C\C=N/C=O**

Energy above the relaxed shape: 10.1 kcal/mol

atom x y z Fx Fy Fz
C1 -2.304 0.653 1.326 -0.5 -0.1 0.0
C2 -1.690 -0.399 0.402 -0.8 -0.1 -0.1
C3 -0.269 -0.670 0.775 -0.7 0.4 -1.0
C4 0.838 -0.434 0.052 1.2 0.2 -0.1
C5 0.839 0.117 -1.297 -4.5 0.5 2.3
N6 1.871 0.357 -2.010 17.9 0.8 9.9
C7 3.166 0.172 -1.531 48.6 78.1 83.0
O8 3.760 0.949 -0.634 -66.2 -86.1 -99.3
H9 -3.354 0.816 1.086 0.3 -0.2 -0.1
H10 -1.779 1.601 1.231 0.1 0.3 0.0
H11 -2.241 0.338 2.367 0.0 0.0 0.0
H12 -2.256 -1.329 0.494 0.3 0.2 0.0
H13 -1.781 -0.078 -0.634 0.1 -0.1 0.1
H14 -0.128 -1.075 1.772 0.3 -0.1 0.3
H15 1.805 -0.646 0.489 0.2 0.3 -0.5
H16 -0.120 0.339 -1.755 0.9 -0.3 -0.4
H17 3.696 -0.639 -2.051 2.5 6.3 5.8

Bond to hydrogen, length, relaxed length, force on H away from its neighbour:
C1–H9 1.089 1.089 -0.3
C1–H10 1.088 1.088 0.3
C1–H11 1.089 1.089 0.0
C2–H12 1.093 1.093 -0.3
C2–H13 1.088 1.088 -0.1
C3–H14 1.085 1.085 0.4
C4–H15 1.082 1.082 -0.1
C5–H16 1.086 1.086 -0.7
C7–H17 1.100 1.100 -6.2